**Conformers (calculated, gas phase, atoms numbered as in the SMILES, hydrogens last, machine-learned potential, ±0.4 kJ/mol)**

C#C[C@H]1CC[C@@H](C(F)F)CC1

conformer	shape	ΔE (kJ/mol)
1	C5-C6-C7-F8 -177°; C2 on C3 axial; C7 on C6 equatorial	0.0
2	C5-C6-C7-F8 -60°; C2 on C3 equatorial; C7 on C6 axial	7.2
3	C5-C6-C7-F8 -175°; C2 on C3 equatorial; C7 on C6 axial	11.3
4	C5-C6-C7-F8 -63°	25.6
5	C5-C6-C7-F8 -55°	26.5

C#C[C@H]1CC[C@H](C(F)F)CC1

conformer	shape	ΔE (kJ/mol)
1	C5-C6-C7-F8 177°; C2 on C3 equatorial; C7 on C6 equatorial	0.0
2	C5-C6-C7-F8 179°	24.8
3	C5-C6-C7-F8 57°	25.8
4	C5-C6-C7-F8 63°	30.8

C#C[C@H]1CC[C@H](C(N)=O)CC1

conformer	shape	ΔE (kJ/mol)
1	C5-C6-C7-N8 119°; C6-C7-N8-H19 5°; C2 on C3 equatorial; C7 on C6 equatorial	0.0
2	C5-C6-C7-N8 -63°; C6-C7-N8-H19 -180°; C2 on C3 equatorial; C7 on C6 equatorial	6.7
3	C5-C6-C7-N8 142°; C6-C7-N8-H19 171°	23.4
4	C5-C6-C7-N8 82°; C6-C7-N8-H19 3°	25.0
5	C5-C6-C7-N8 163°; C6-C7-N8-H19 -179°	25.9